Isomers, calculated (gas phase, 298.15 K):

**C7H12O2 (±0.8 kJ/mol)**

isomer	enthalpy above the lowest of these (kJ/mol)
CC(C)/C=C/OCC=O	0
CC(C)/C=C\OCC=O	7

**C6H13NO2 (±1.7 kJ/mol)**

isomer	enthalpy above the lowest of these (kJ/mol)
COCC(=N)CCCO	117
CC(=O)CC[N+](C)(C)[O-]	253
CC(C)[C@H](C)C[N+](=O)[O-]	252
CO[C@H](C)CNC(C)=O	15
C[N+](C)([O-])CC[C@H]1CO1	383
C[C@H](CC(=O)O)N(C)C	1
C[C@H](CN(C)C)C(=O)O	0
COC(=O)C[C@H](C)CN	1

**C7H9FO (±0.8 kJ/mol)**

isomer	enthalpy above the lowest of these (kJ/mol)
C=C[C@H]1CC[C@H](F)C1=O	0
C=C[C@H]1CC[C@@H](F)C1=O	2

**C12H17NO2 (±3 kJ/mol)**

isomer	enthalpy above the lowest of these (kJ/mol)
CC(=O)NC[C@H](CCO)c1ccccc1	0
C=C(C)[C@](N)(O)Cc1ccc(OC)cc1	119
COc1ccc(C[C@H](C=O)N(C)C)cc1	175
C=C(C)[C@H](O)[C@H](O)Cc1ccc(N)cc1	86
COC(=O)CCc1cccc(N(C)C)c1	64

**C9H16OSi (±0.9 kJ/mol)**

isomer	enthalpy above the lowest of these (kJ/mol)
C#CC/C=C(/O)C[Si](C)(C)C	6
C#CC/C=C(\O)C[Si](C)(C)C	0

**C15H24N2O5 (±1.3 kJ/mol)**

isomer	enthalpy above the lowest of these (kJ/mol)
C=CCC(=O)[C@H]1CC[C@](OC)(C(N)=O)C[C@H]1[C@@H](O)NC(C)=O	7
C=CCC(=O)[C@H]1CC[C@](OC)(C(N)=O)C[C@H]1[C@H](O)NC(C)=O	16
C=CCC(=O)[C@H]1CC[C@](OC)(C(N)=O)C[C@@H]1[C@H](O)NC(C)=O	7
C=CCC(=O)[C@H]1CC[C@](OC)(C(N)=O)C[C@@H]1[C@@H](O)NC(C)=O	0